## Computed conformers of C=C[C@@H](S/C=C/[N+](=O)[O-])c1ccc([N+](=O)[O-])cc1 (gas phase, atoms numbered as in the SMILES, hydrogens last, from a machine-learned potential, ±0.1 kcal/mol)

| conformer | shape | ΔE (kcal/mol) |
| --- | --- | --- |
| 1 | C1-C2-C3-S4 115°; C2-C3-S4-C5 -57°; C3-S4-C5-C6 -174°; C5-C6-N7-O8 -2°; C2-C3-C10-C11 117° | 0.00 |
| 2 | C1-C2-C3-S4 -126°; C2-C3-S4-C5 -171°; C3-S4-C5-C6 176°; C5-C6-N7-O8 -180°; C2-C3-C10-C11 110° | 0.72 |
| 3 | C1-C2-C3-S4 -6°; C2-C3-S4-C5 -66°; C3-S4-C5-C6 174°; C5-C6-N7-O8 179°; C2-C3-C10-C11 136° | 0.90 |
| 4 | C1-C2-C3-S4 -2°; C2-C3-S4-C5 72°; C3-S4-C5-C6 -174°; C5-C6-N7-O8 -1°; C2-C3-C10-C11 -26° | 0.96 |